Calculated bonds broken and formed (isolated molecules, 298.15 K, bond dissociation enthalpies in kJ/mol, from a machine-learned potential, ±1.9 kJ/mol)

C#CC1=CC1 + Br → C#CBr + C1=CC1
Broken: C-C in C#CC1=CC1 574, Br-H in Br 365
Formed: C-Br in C#CBr 399, C-H in C1=CC1 456
ΔH = 939 - 855 = 84 kJ/mol

C#CC1=CC1C1CO1 + C → C#CC1=CC1C + C1CO1
Broken: C-C in C#CC1=CC1C1CO1 404, C-H in C 438
Formed: C-C in C#CC1=CC1C 376, C-H in C1CO1 435
ΔH = 842 - 811 = 31 kJ/mol